Geometry (calculated, isolated molecules, Å, at the energy minimum):

**CN(C)CC(C)(C)[C@H]1C[C@H](/C=N\c2ccsc2)C[C@@H](N)CS1, C17H29N3S2**

Rotational constants (GHz): 0.278, 0.211, 0.149

51
C17H29N3S2
H -4.504 2.264 2.163
N -4.308 1.593 1.430
H 0.046 2.330 0.198
H 0.292 2.550 -2.093
H 2.559 -2.036 1.211
C -0.470 1.239 1.959
C 1.948 -0.397 2.533
C 0.164 1.302 0.552
C 2.581 0.769 3.064
C -3.084 0.855 1.744
H 1.232 1.128 0.675
H -1.963 2.617 1.296
C -1.901 1.800 2.018
H -0.990 -0.799 -2.939
C 2.784 -1.115 1.721
H 0.626 -0.784 -3.630
H 0.726 1.671 -3.557
H -1.305 -0.545 2.990
N 0.361 -2.109 -2.008
C 0.102 1.640 -2.663
H 0.145 1.919 2.554
C 3.862 0.910 2.615
H -0.580 -3.827 -1.290
C 1.437 -2.846 -2.644
H -2.175 -0.957 0.949
H 1.664 -3.737 -2.059
S -2.132 0.565 -0.871
H 1.179 -3.165 -3.667
N 0.654 -0.837 2.869
C -0.370 -0.116 2.636
H 2.334 -2.233 -2.693
H -1.612 -2.393 -1.381
H -0.941 1.651 -2.982
H 4.566 1.688 2.859
C 0.071 -0.845 -2.686
C -0.820 -2.946 -1.883
H -3.793 -0.594 0.351
S 4.310 -0.359 1.560
H 2.216 -0.465 -0.935
H -4.151 2.134 0.586
C 1.942 0.367 -1.582
C -2.837 -0.152 0.628
H -3.301 0.276 2.645
C 0.436 0.392 -1.845
H 2.471 0.256 -2.531
H -1.203 -3.282 -2.860
H 2.109 1.445 3.759
H -0.246 -0.689 -0.139
H -2.071 2.245 3.002
H 2.291 1.290 -1.122
C -0.351 0.336 -0.509

**C=C[C@H](SC#N)C(C)C, C7H11NS**

Rotational constants (GHz): 1.524, 1.162, 0.875

20
C7H11NS
H -2.406 1.367 -1.466
S 0.694 2.098 0.888
C 0.316 -0.662 0.457
C -0.552 -1.744 -0.182
C -0.249 0.718 0.102
H -1.486 1.445 -3.067
H -1.234 0.840 0.562
H -1.569 -1.699 0.215
C -0.339 0.968 -1.368
N 3.255 1.562 -0.242
H -0.607 -1.639 -1.263
H 1.083 -0.182 2.441
C 0.405 -0.884 1.961
H 0.592 0.881 -1.919
C -1.469 1.275 -2.000
H -0.579 -0.777 2.421
H 0.761 -1.893 2.167
C 2.209 1.781 0.216
H -0.147 -2.728 0.048
H 1.321 -0.724 0.028

**CC[C@H]1CNC[C@H]2CCS[C@]12NC, C10H20N2S**

Rotational constants (GHz): 0.920, 0.638, 0.514

33
C10H20N2S
H 0.161 1.880 -2.428
H 2.062 1.640 -1.679
H -0.370 -0.019 2.990
H 0.150 -3.785 2.577
C -0.793 1.494 -2.081
H 0.334 -2.702 0.369
H -0.904 3.082 0.312
H -1.396 -0.907 0.914
N 1.504 0.059 -0.411
H 3.229 0.341 -1.519
H -0.270 -2.257 3.339
C -0.008 0.326 2.021
H -2.234 0.090 -2.902
C -0.340 2.156 0.435
C -0.322 -2.818 2.407
S -0.521 -1.211 -1.833
H -1.546 2.258 -2.275
N -0.579 1.651 1.787
H 0.720 2.392 0.335
H 1.793 0.100 -2.527
H 1.407 -1.912 1.517
C 2.166 0.559 -1.605
H -1.580 1.606 1.938
C 0.355 -2.073 1.263
H -1.783 0.833 -0.353
C -0.315 -0.737 0.946
H -1.373 -2.994 2.179
H -0.723 0.154 -3.816
C 0.069 -0.153 -0.424
H 1.075 0.435 2.094
H 1.939 -0.813 -0.145
C -1.154 0.197 -2.819
C -0.757 1.128 -0.607

**CC[C@H]1CNC[C@H]2CCS[C@@]12NC, C10H20N2S**

Rotational constants (GHz): 0.915, 0.626, 0.561

33
C10H20N2S
N -0.073 -2.341 0.350
H -0.658 1.572 2.649
H -0.536 2.502 0.448
H -2.672 1.354 0.980
H -0.602 -0.482 -3.768
H 2.110 0.325 2.796
H -2.757 2.476 -0.383
C 1.428 1.073 2.397
C 0.466 -0.375 -3.575
C 0.191 -1.591 1.567
H 0.491 -2.362 -1.648
H 0.896 0.196 -4.397
H 0.349 1.354 -2.300
H 1.269 -1.490 1.758
H 1.672 2.034 2.843
H 0.911 -1.369 -3.601
H 0.243 -3.295 0.461
C -2.290 1.560 -0.026
H -2.615 0.752 -0.679
C -0.444 -0.210 1.461
S 1.663 1.173 0.590
H -0.251 -2.117 2.415
H -1.525 -0.355 1.435
C 0.709 0.327 -2.244
C -0.016 0.545 0.185
H -1.034 -0.520 -1.335
C 0.015 -0.354 -1.066
H -0.152 0.170 3.585
H 1.692 -1.604 -0.590
H 1.783 0.375 -2.046
N -0.846 1.721 -0.111
C -0.032 0.679 2.627
C 0.614 -1.722 -0.775

**CC[C@H]1CNC[C@@H]2CCS[C@]12NC, C10H20N2S**

Rotational constants (GHz): 0.813, 0.661, 0.570

33
C10H20N2S
H 2.589 -0.791 -1.010
H -0.024 0.599 3.340
C 0.483 -0.765 -0.528
H -1.425 3.004 -0.277
S -2.056 -0.730 0.616
H 1.898 -2.581 -2.174
H 0.592 -1.518 0.257
N 2.309 0.598 0.509
H -2.355 0.338 2.759
C -0.235 0.075 2.406
H 0.715 -3.463 -1.210
H 1.271 2.359 0.246
C -1.881 2.185 -0.832
H -1.190 0.612 -1.912
N -0.902 1.143 -1.104
H 0.166 -0.827 -2.660
H 0.451 -0.771 2.338
C -0.577 0.239 -0.029
H -1.013 -1.742 -1.723
H -2.224 2.589 -1.782
H 1.754 0.686 -1.485
H 1.698 2.004 1.916
H -2.746 1.818 -0.270
H 2.497 -0.093 1.225
C 0.833 -2.775 -2.048
H -1.821 -1.340 2.932
C 1.331 1.561 0.989
C -0.077 1.000 1.209
H -0.752 1.845 1.376
C -1.677 -0.421 2.370
H 0.482 -3.279 -2.947
C 0.049 -1.492 -1.800
C 1.836 -0.067 -0.698

**CC[C@H]1CNC[C@@H]2CCS[C@@]12NC, C10H20N2S**

Rotational constants (GHz): 0.873, 0.636, 0.576

33
C10H20N2S
H -1.234 -3.565 -0.508
C 1.071 1.472 -1.201
H 2.008 0.241 -2.533
H 2.194 -0.901 -0.382
C 1.308 -0.658 2.464
C -1.161 -1.463 -1.035
H 0.170 2.914 1.133
H -0.857 3.439 -0.191
N 1.206 0.205 -1.920
H 0.218 -1.924 0.525
C -0.618 2.590 0.450
C -1.859 2.133 1.220
H 1.717 -1.556 2.005
C -1.179 -2.942 -1.402
N 1.098 0.377 1.462
H -2.073 -1.214 -0.493
H 0.391 -0.922 3.002
H 2.039 -0.296 3.185
H 1.020 1.265 1.937
H -2.015 2.690 2.140
H 0.966 2.271 -1.937
H -2.040 -3.177 -2.026
H -1.146 -0.863 -1.944
H -1.011 1.140 -1.038
H -0.286 -3.231 -1.955
C 1.320 -0.957 -1.038
S -1.642 0.358 1.623
H -2.746 2.232 0.597
C 0.054 -1.102 -0.177
H 1.931 1.699 -0.560
H 1.426 -1.840 -1.669
C -0.080 0.206 0.623
C -0.189 1.379 -0.359